**Conformers, calculated (gas phase, atoms numbered as in the SMILES, hydrogens last, from a machine-learned potential, ±0.4 kJ/mol)**

CN(c1cnn[nH]1)[C@]12NCOCCC[C@@H]1[C@H]1SCS[C@H]1N2

| conformer | shape | energy above the lowest (kJ/mol) |
| --- | --- | --- |
| 1 | C1-N2-C3-C4 -6°; C1-N2-C8-N9 165°; hydrogen bond N7-H···N9 2.11 Å | 0.0 |
| 2 | C1-N2-C3-C4 -8°; C1-N2-C8-N9 169°; hydrogen bond N7-H···N9 2.09 Å | 4.9 |
| 3 | C1-N2-C3-C4 -8°; C1-N2-C8-N9 169°; hydrogen bond N7-H···N9 2.09 Å | 5.5 |
| 4 | C1-N2-C3-C4 167°; C1-N2-C8-N9 166° | 19.9 |

C=CCCC(=C=O)[S@](C)=O

| conformer | shape | energy above the lowest (kJ/mol) |
| --- | --- | --- |
| 1 | C1-C2-C3-C4 105°; C2-C3-C4-C5 -65°; C3-C4-C5-C6 92°; C4-C5-S8-C9 -171° | 0.0 |
| 2 | C1-C2-C3-C4 -107°; C2-C3-C4-C5 65°; C3-C4-C5-C6 -94°; C4-C5-S8-C9 61° | 1.9 |
| 3 | C1-C2-C3-C4 -117°; C2-C3-C4-C5 66°; C3-C4-C5-C6 -101°; C4-C5-S8-C9 -172° | 4.0 |
| 4 | C1-C2-C3-C4 -115°; C2-C3-C4-C5 66°; C3-C4-C5-C6 -109°; C4-C5-S8-C9 -172° | 4.1 |
| 5 | C1-C2-C3-C4 116°; C2-C3-C4-C5 -59°; C3-C4-C5-C6 -86°; C4-C5-S8-C9 -157° | 6.6 |

CC(=O)c1nnon1

| conformer | shape | energy above the lowest (kJ/mol) |
| --- | --- | --- |
| 1 | C1-C2-C4-N5 -179° | 0.0 |
| 2 | C1-C2-C4-N5 0° | 3.5 |

COc1ccc([C@H](N)Cc2ccco2)cc1

| conformer | shape | energy above the lowest (kJ/mol) |
| --- | --- | --- |
| 1 | C1-O2-C3-C4 0°; C5-C6-C7-N8 -139°; C6-C7-N8-H23 -179°; C6-C7-C9-C10 -176°; C7-C9-C10-C11 -103° | 0.0 |
| 2 | C1-O2-C3-C4 -1°; C5-C6-C7-N8 -145°; C6-C7-N8-H23 59°; C6-C7-C9-C10 -60°; C7-C9-C10-C11 109° | 1.7 |
| 3 | C1-O2-C3-C4 -180°; C5-C6-C7-N8 -144°; C6-C7-N8-H23 -176°; C6-C7-C9-C10 -169°; C7-C9-C10-C11 106° | 3.5 |
| 4 | C1-O2-C3-C4 0°; C5-C6-C7-N8 -138°; C6-C7-N8-H23 -73°; C6-C7-C9-C10 57°; C7-C9-C10-C11 -106° | 5.3 |
| 5 | C1-O2-C3-C4 -179°; C5-C6-C7-N8 -142°; C6-C7-N8-H23 -72°; C6-C7-C9-C10 57°; C7-C9-C10-C11 -107° | 5.3 |

C=CO[C@H](O)/C=C/N(C)C

| conformer | shape | energy above the lowest (kJ/mol) |
| --- | --- | --- |
| 1 | C1-C2-O3-C4 9°; C2-O3-C4-O5 -71°; O3-C4-O5-H15 -75°; O3-C4-C6-C7 3°; C6-C7-N8-C9 9° | 0.0 |
| 2 | C1-C2-O3-C4 -175°; C2-O3-C4-O5 -64°; O3-C4-O5-H15 -74°; O3-C4-C6-C7 -3°; C6-C7-N8-C9 -8° | 0.2 |
| 3 | C1-C2-O3-C4 9°; C2-O3-C4-O5 -71°; O3-C4-O5-H15 -66°; O3-C4-C6-C7 142°; C6-C7-N8-C9 -148° | 1.3 |
| 4 | C1-C2-O3-C4 179°; C2-O3-C4-O5 -66°; O3-C4-O5-H15 -66°; O3-C4-C6-C7 143°; C6-C7-N8-C9 -148° | 2.0 |
| 5 | C1-C2-O3-C4 8°; C2-O3-C4-O5 -71°; O3-C4-O5-H15 -74°; O3-C4-C6-C7 -134°; C6-C7-N8-C9 -9° | 3.2 |

C=CO[C@H](O)/C=C\N(C)C

| conformer | shape | energy above the lowest (kJ/mol) |
| --- | --- | --- |
| 1 | C1-C2-O3-C4 9°; C2-O3-C4-O5 -71°; O3-C4-O5-H15 -88°; O3-C4-C6-C7 93°; C6-C7-N8-C9 -88° | 0.0 |
| 2 | C1-C2-O3-C4 -171°; C2-O3-C4-O5 -63°; O3-C4-O5-H15 -86°; O3-C4-C6-C7 91°; C6-C7-N8-C9 -88° | 1.1 |
| 3 | C1-C2-O3-C4 9°; C2-O3-C4-O5 -71°; O3-C4-O5-H15 -81°; O3-C4-C6-C7 -165°; C6-C7-N8-C9 157° | 2.7 |
| 4 | C1-C2-O3-C4 -177°; C2-O3-C4-O5 -63°; O3-C4-O5-H15 -78°; O3-C4-C6-C7 -169°; C6-C7-N8-C9 158° | 4.1 |